**Conformers (calculated, gas phase, atoms numbered as in the SMILES, hydrogens last, ±0.4 kJ/mol)**

CC(=O)[C@H]1C[C@H](C)CN1:

conformer	shape	ΔE (kJ/mol)
1	C1-C2-C4-C5 78°; hydrogen bond N9-H···O3 2.14 Å	0.0
2	C1-C2-C4-C5 -76°	6.7
3	C1-C2-C4-C5 -161°	7.4
4	C1-C2-C4-C5 -159°	8.0

C=CC[C@H](COC(F)(F)F)N=O:

conformer	shape	ΔE (kJ/mol)
1	C1-C2-C3-C4 114°; C2-C3-C4-C5 -65°; C3-C4-C5-O6 -52°; C4-C5-O6-C7 -178°; C5-O6-C7-F8 -60°	0.0
2	C1-C2-C3-C4 -119°; C2-C3-C4-C5 -174°; C3-C4-C5-O6 176°; C4-C5-O6-C7 174°; C5-O6-C7-F8 59°	1.1
3	C1-C2-C3-C4 -119°; C2-C3-C4-C5 53°; C3-C4-C5-O6 171°; C4-C5-O6-C7 174°; C5-O6-C7-F8 -61°	2.1
4	C1-C2-C3-C4 -110°; C2-C3-C4-C5 -66°; C3-C4-C5-O6 177°; C4-C5-O6-C7 175°; C5-O6-C7-F8 59°	2.9
5	C1-C2-C3-C4 4°; C2-C3-C4-C5 -170°; C3-C4-C5-O6 176°; C4-C5-O6-C7 175°; C5-O6-C7-F8 58°	3.8

CC(=O)[C@]1(N)NCCC[C@H]1C(F)(F)F:

conformer	shape	ΔE (kJ/mol)
1	C1-C2-C4-N5 0°; C2-C4-N5-H18 -59°; C9-C10-C11-F12 174°; C2 on C4 equatorial; N5 on C4 axial; C11 on C10 equatorial	0.0
2	C1-C2-C4-N5 77°; C2-C4-N5-H18 64°; C9-C10-C11-F12 78°; C2 on C4 axial; N5 on C4 equatorial; C11 on C10 axial	4.6
3	C1-C2-C4-N5 -176°; C2-C4-N5-H18 63°; C9-C10-C11-F12 56°; C2 on C4 equatorial; N5 on C4 axial; C11 on C10 equatorial	8.9
4	C1-C2-C4-N5 67°; C2-C4-N5-H18 -80°; C9-C10-C11-F12 -44°; C2 on C4 axial; N5 on C4 equatorial; C11 on C10 axial	10.8
5	C1-C2-C4-N5 -67°; C2-C4-N5-H18 -74°; C9-C10-C11-F12 -163°; C2 on C4 axial; N5 on C4 equatorial; C11 on C10 axial	21.5

CC(=O)[C@]1(N)NCCC[C@@H]1C(F)(F)F:

conformer	shape	ΔE (kJ/mol)
1	C1-C2-C4-N5 -3°; C2-C4-N5-H18 71°; C9-C10-C11-F12 178°; C2 on C4 axial; N5 on C4 equatorial; C11 on C10 equatorial	0.0
2	C1-C2-C4-N5 -39°; C2-C4-N5-H18 170°; C9-C10-C11-F12 47°; C2 on C4 equatorial; N5 on C4 axial; C11 on C10 axial	3.0
3	C1-C2-C4-N5 138°; C2-C4-N5-H18 160°; C9-C10-C11-F12 173°; C2 on C4 equatorial; N5 on C4 axial; C11 on C10 axial	4.7
4	C1-C2-C4-N5 159°; C2-C4-N5-H18 -58°; C9-C10-C11-F12 179°; C2 on C4 axial; N5 on C4 equatorial; C11 on C10 equatorial	9.0
5	C1-C2-C4-N5 -14°; C2-C4-N5-H18 -176°; C9-C10-C11-F12 175°; C2 on C4 axial; N5 on C4 equatorial; C11 on C10 equatorial	10.0

CP(C)/C(=C/[C@@H]1C[C@@H](C(C)(C)C)C1)C1CCCCC1:

conformer	shape	ΔE (kJ/mol)
1	C1-P2-C4-C5 -131°; C4-C5-C6-C7 -136°; C7-C8-C9-C10 51°; P2-C4-C14-C15 118°; C4 on C14 equatorial	0.0
2	C1-P2-C4-C5 -97°; C4-C5-C6-C7 -134°; C7-C8-C9-C10 -69°; P2-C4-C14-C15 -43°; C4 on C14 equatorial	1.9
3	C1-P2-C4-C5 -9°; C4-C5-C6-C7 -119°; C7-C8-C9-C10 51°; P2-C4-C14-C15 -102°; C4 on C14 equatorial	2.6
4	C1-P2-C4-C5 -57°; C4-C5-C6-C7 177°; C7-C8-C9-C10 -70°; P2-C4-C14-C15 -58°; C4 on C14 equatorial	6.1
5	C1-P2-C4-C5 -142°; C4-C5-C6-C7 -76°; C7-C8-C9-C10 52°; P2-C4-C14-C15 -81°; C4 on C14 equatorial	12.1

CP(C)/C(=C\[C@@H]1C[C@@H](C(C)(C)C)C1)C1CCCCC1:

conformer	shape	ΔE (kJ/mol)
1	C1-P2-C4-C5 -78°; C4-C5-C6-C7 -151°; C7-C8-C9-C10 -67°; P2-C4-C14-C15 151°; C4 on C14 equatorial	0.0
2	C1-P2-C4-C5 166°; C4-C5-C6-C7 -143°; C7-C8-C9-C10 -70°; P2-C4-C14-C15 -60°; C4 on C14 equatorial	7.7
3	C1-P2-C4-C5 -40°; C4-C5-C6-C7 -156°; C7-C8-C9-C10 54°; P2-C4-C14-C15 59°; C4 on C14 equatorial	8.0